Electron affinities of radicals (computed, gas phase, 298.15 K, ±0.6 kcal/mol):

radical,anion,electron affinity (kcal/mol)
[NH]C(=O)c1cc(=O)c2ccccc2o1,[NH-]C(=O)c1cc(=O)c2ccccc2o1,83.1
[NH]Cc1cc(=O)c2ccccc2o1,[NH-]Cc1cc(=O)c2ccccc2o1,36.3
[NH]c1cc(=O)c2ccccc2o1,[NH-]c1cc(=O)c2ccccc2o1,65.8
[O]B(O)c1cc(=O)c2ccccc2o1,O=c1cc(B([O-])O)oc2ccccc12,89.3